# Computed binding of pairs of molecules (gas phase, best geometry found, against the relaxed molecules far apart, machine-learned potential, ±0.4 kJ/mol)

pair: interaction energy (kJ/mol) | closest contact
CC[SiH2]P(C)C with furan, c1ccoc1: -16.1 | H···O 2.59 Å
C[C@@H](N)N(C)C with acetylene, C#C: -15.8 | N···H 2.19 Å